Computed reaction energies (isolated molecules, 298.15 K, ±0.04 eV)

reaction,type,reaction enthalpy (eV),Gibbs energy of reaction (eV)
COC(=O)C[Si](C)(c1nnon1)C(NO)B(O)O + ClCl → COC(=O)C[Si](CCl)(c1nnon1)C(NO)B(O)O + Cl,chlorination of a saturated carbon,-1.022,-1.004
COC(=O)C[Si](C)(c1nnon1)C(NO)B(O)O + C → COC(C)=O + C[Si](C)(c1nnon1)C(NO)B(O)O,exchange of groups with methane,0.453,0.202
COC(=O)Cc1cncc(O)c1 + ClCl → O=C(Cc1cncc(O)c1)OCCl + Cl,chlorination of a saturated carbon,-1.212,-1.171
COC(=O)Cc1cncc(O)c1 + C → COC(C)=O + Cc1cncc(O)c1,exchange of groups with methane,0.040,-0.115
COC(=O)Cc1cnccc1Nc1ccnnc1 + ClCl → O=C(Cc1cnccc1Nc1ccnnc1)OCCl + Cl,chlorination of a saturated carbon,-1.172,-1.130
COC(=O)Cc1cnccc1Nc1ccnnc1 + O[N+](=O)[O-] → COC(=O)Cc1cnccc1Nc1ccnnc1[N+](=O)[O-] + O,nitration of the aromatic ring with nitric acid,-1.119,-1.039
COC(=O)Cc1cnnc(B(O)O)n1 + ClCl → COC(=O)Cc1nc(B(O)O)nnc1Cl + Cl,chlorination of the aromatic ring,-0.902,-0.882
COC(=O)Cc1cnnc(B(O)O)n1 + O → CO + O=C(O)Cc1cnnc(B(O)O)n1,hydrolysis of the C(=O)-O bond,0.235,0.177
COC(=O)N(C(=O)C(c1cc(Br)n[nH]1)C(S)Br)C1COCO1 + C → CC(c1cc(Br)n[nH]1)C(S)Br + COC(=O)N(C=O)C1COCO1,exchange of groups with methane,0.128,-0.045
COC(=O)N(C(=O)C(c1cc(Br)n[nH]1)C(S)Br)C1COCO1 + O → COC(=O)NC1COCO1 + O=C(O)C(c1cc(Br)n[nH]1)C(S)Br,hydrolysis of the C(=O)-N bond,-0.200,-0.361
COC(=O)N(C(=O)c1cccc2ncsc12)C1CCCCCS1 + O → COC(=O)O + O=C(NC1CCCCCS1)c1cccc2ncsc12,hydrolysis of the C(=O)-N bond,-0.186,-0.284
COC(=O)N(C(=O)c1cccc2ncsc12)C1CCCCCS1 + C → COC(=O)N(C=O)C1CCCCCS1 + Cc1cccc2ncsc12,exchange of groups with methane,0.109,-0.045
COC(=O)N(Cc1nnns1)C1CCCN1 + O → C1CNC(NCc2nnns2)C1 + COC(=O)O,hydrolysis of the C(=O)-N bond,0.431,0.323
COC(=O)N(Cc1nnns1)C1CCCN1 + O → CO + O=C(O)N(Cc1nnns1)C1CCCN1,hydrolysis of the C(=O)-O bond,0.302,0.234
COC(=O)N(N)c1ccsc1 + O[N+](=O)[O-] → COC(=O)N(N)c1cscc1[N+](=O)[O-] + O,nitration of the aromatic ring with nitric acid,-1.154,-1.079
COC(=O)N(N)c1ccsc1 + ClCl → COC(=O)N(N)c1csc(Cl)c1 + Cl,chlorination of the aromatic ring,-1.104,-1.078